## Calculated torsional profiles (isolated molecules, the rest relaxed at each angle, atoms numbered as in the SMILES, hydrogens last, from a machine-learned potential, ±0.1 kcal/mol)

### CC(C)CN

C1-C2-C4-N5 angle (degrees): relative energy (kcal/mol)
- 0: 5.6
- 15: 4.5
- 30: 2.5
- 45: 0.7
- 60: 0.0
- 75: 0.4
- 90: 1.7
- 105: 3.1
- 120: 3.6
- 135: 2.8
- 150: 1.3
- 165: 0.2
- 180: 0.1
- 195: 0.2
- 210: 1.3
- 225: 2.8
- 240: 3.6
- 255: 3.1
- 270: 1.7
- 285: 0.4
- 300: 0.0
- 315: 0.7
- 330: 2.5
- 345: 4.5

### C[P@@H]OC(C)=O

P2-O3-C4-C5 angle (degrees): relative energy (kcal/mol)
- 0: 7.4
- 15: 7.1
- 30: 7.0
- 45: 7.0
- 60: 7.3
- 75: 7.5
- 90: 7.0
- 105: 6.5
- 120: 5.4
- 135: 3.6
- 150: 1.7
- 165: 0.5
- 180: 0.0
- 195: 0.4
- 210: 1.5
- 225: 3.2
- 240: 5.1
- 255: 7.0
- 270: 9.2
- 285: 9.7
- 300: 9.2
- 315: 8.6
- 330: 8.3
- 345: 7.9